# Calculated bond lengths and angles (gas phase, atoms numbered as in the SMILES, hydrogens last)

## C(=N/OCCc1occ2ccccc12)/C1CCCCC1

bond	length (Å)
C1=N2	1.279
N2-O3	1.405
O3-C4	1.418
C4-C5	1.527
C5-C6	1.482
C6:O7	1.358
O7:C8	1.359
C8:C9	1.368
C9:C10	1.428
C10:C11	1.362
C11:C12	1.438
C12:C13	1.362
C13:C14	1.427
C1-C15	1.496
C15-C16	1.534
C16-C17	1.525
C17-C18	1.525
C18-C19	1.526
C19-C20	1.524
C14:C6	1.371
C20-C15	1.527
C14:C9	1.443
C1-H21	1.086
C4-H22	1.091
C4-H23	1.088
C5-H24	1.089
C5-H25	1.092
C8-H26	1.074
C10-H27	1.081
C11-H28	1.081
C12-H29	1.081
C13-H30	1.082
C15-H31	1.095
C16-H32	1.089
C16-H33	1.095
C17-H34	1.091
C17-H35	1.094
C18-H36	1.091
C18-H37	1.095
C19-H38	1.091
C19-H39	1.095
C20-H40	1.091
C20-H41	1.096

angle	value (degrees)
N2-C1-C15	127.0
C1-N2-O3	110.8
N2-O3-C4	108.6
O3-C4-C5	111.2
C4-C5-C6	111.4
C5-C6-O7	117.4
C5-C6-C14	133.1
O7-C6-C14	109.1
C6-O7-C8	108.8
O7-C8-C9	109.6
C8-C9-C10	134.2
C8-C9-C14	105.9
C10-C9-C14	119.9
C9-C10-C11	118.2

## C(=N/OCS[C@]12CCCCN[C@H]1CCOCC2)/c1cnn[nH]1

bond	length (Å)
C1=N2	1.282
N2-O3	1.402
O3-C4	1.430
C4-S5	1.790
S5-C6	1.844
C6-C7	1.544
C7-C8	1.527
C8-C9	1.526
C9-C10	1.533
C10-N11	1.461
N11-C12	1.465
C12-C13	1.525
C13-C14	1.553
C14-O15	1.416
O15-C16	1.419
C16-C17	1.520
C1-C18	1.446
C18:C19	1.383
C19:N20	1.350
N20:N21	1.312
N21:N22	1.331
C12-C6	1.544
N22:C18	1.355
C17-C6	1.538
C1-H23	1.082
C4-H24	1.089
C4-H25	1.089
C7-H26	1.094
C7-H27	1.094
C8-H28	1.092
C8-H29	1.091
C9-H30	1.093
C9-H31	1.091
C10-H32	1.091
C10-H33	1.090
N11-H34	1.015
C12-H35	1.087
C13-H36	1.092
C13-H37	1.090
C14-H38	1.087
C14-H39	1.094
C16-H40	1.096
C16-H41	1.089
C17-H42	1.092
C17-H43	1.094
C19-H44	1.076
N22-H45	1.041

angle	value (degrees)
N2-C1-C18	131.4
C1-N2-O3	112.1
N2-O3-C4	107.2
O3-C4-S5	111.8
C4-S5-C6	106.1
S5-C6-C7	103.4
S5-C6-C12	108.8
S5-C6-C17	112.1
C7-C6-C12	115.8
C7-C6-C17	105.4
C12-C6-C17	111.1
C6-C7-C8	119.9
C7-C8-C9	112.5
C8-C9-C10	113.3

## C(=N/OCS[C@]12CCCCN[C@@H]1CCOCC2)/c1cnn[nH]1

bond	length (Å)
C1=N2	1.283
N2-O3	1.396
O3-C4	1.433
C4-S5	1.784
S5-C6	1.844
C6-C7	1.545
C7-C8	1.526
C8-C9	1.527
C9-C10	1.527
C10-N11	1.454
N11-C12	1.459
C12-C13	1.529
C13-C14	1.515
C14-O15	1.417
O15-C16	1.412
C16-C17	1.526
C1-C18	1.446
C18:C19	1.382
C19:N20	1.352
N20:N21	1.311
N21:N22	1.330
C12-C6	1.553
N22:C18	1.355
C17-C6	1.539
C1-H23	1.081
C4-H24	1.091
C4-H25	1.088
C7-H26	1.093
C7-H27	1.097
C8-H28	1.090
C8-H29	1.091
C9-H30	1.091
C9-H31	1.093
C10-H32	1.099
C10-H33	1.091
N11-H34	1.009
C12-H35	1.101
C13-H36	1.093
C13-H37	1.094
C14-H38	1.095
C14-H39	1.089
C16-H40	1.096
C16-H41	1.085
C17-H42	1.095
C17-H43	1.093
C19-H44	1.075
N22-H45	1.017

angle	value (degrees)
N2-C1-C18	129.4
C1-N2-O3	110.9
N2-O3-C4	108.8
O3-C4-S5	109.0
C4-S5-C6	105.7
S5-C6-C7	108.0
S5-C6-C12	104.7
S5-C6-C17	118.2
C7-C6-C12	111.1
C7-C6-C17	104.1
C12-C6-C17	110.7
C6-C7-C8	119.5
C7-C8-C9	112.8
C8-C9-C10	113.2

## C(=N\OCS[C@]12CCCCN[C@H]1CCOCC2)/c1cnn[nH]1

bond	length (Å)
C1=N2	1.279
N2-O3	1.388
O3-C4	1.419
C4-S5	1.810
S5-C6	1.862
C6-C7	1.550
C7-C8	1.540
C8-C9	1.523
C9-C10	1.525
C10-N11	1.463
N11-C12	1.468
C12-C13	1.534
C13-C14	1.516
C14-O15	1.413
O15-C16	1.412
C16-C17	1.521
C1-C18	1.447
C18:C19	1.377
C19:N20	1.356
N20:N21	1.309
N21:N22	1.333
C12-C6	1.558
N22:C18	1.353
C17-C6	1.556
C1-H23	1.085
C4-H24	1.089
C4-H25	1.086
C7-H26	1.092
C7-H27	1.092
C8-H28	1.093
C8-H29	1.091
C9-H30	1.093
C9-H31	1.092
C10-H32	1.091
C10-H33	1.092
N11-H34	1.015
C12-H35	1.094
C13-H36	1.089
C13-H37	1.093
C14-H38	1.097
C14-H39	1.089
C16-H40	1.096
C16-H41	1.091
C17-H42	1.089
C17-H43	1.091
C19-H44	1.075
N22-H45	1.040

angle	value (degrees)
N2-C1-C18	117.9
C1-N2-O3	112.2
N2-O3-C4	108.5
O3-C4-S5	116.3
C4-S5-C6	106.3
S5-C6-C7	104.3
S5-C6-C12	111.6
S5-C6-C17	107.2
C7-C6-C12	113.6
C7-C6-C17	106.2
C12-C6-C17	113.4
C6-C7-C8	122.1
C7-C8-C9	119.1
C8-C9-C10	113.3

## C(=N\OCS[C@]12CCCCN[C@@H]1CCOCC2)/c1cnn[nH]1

bond	length (Å)
C1=N2	1.280
N2-O3	1.388
O3-C4	1.433
C4-S5	1.779
S5-C6	1.838
C6-C7	1.546
C7-C8	1.528
C8-C9	1.526
C9-C10	1.526
C10-N11	1.461
N11-C12	1.460
C12-C13	1.535
C13-C14	1.526
C14-O15	1.414
O15-C16	1.413
C16-C17	1.517
C1-C18	1.445
C18:C19	1.376
C19:N20	1.360
N20:N21	1.303
N21:N22	1.338
C12-C6	1.552
N22:C18	1.352
C17-C6	1.539
C1-H23	1.085
C4-H24	1.089
C4-H25	1.090
C7-H26	1.096
C7-H27	1.091
C8-H28	1.091
C8-H29	1.088
C9-H30	1.091
C9-H31	1.093
C10-H32	1.090
C10-H33	1.097
N11-H34	1.009
C12-H35	1.101
C13-H36	1.093
C13-H37	1.094
C14-H38	1.089
C14-H39	1.092
C16-H40	1.095
C16-H41	1.090
C17-H42	1.094
C17-H43	1.094
C19-H44	1.075
N22-H45	1.005

angle	value (degrees)
N2-C1-C18	118.8
C1-N2-O3	110.7
N2-O3-C4	108.2
O3-C4-S5	109.8
C4-S5-C6	103.2
S5-C6-C7	110.8
S5-C6-C12	106.6
S5-C6-C17	112.6
C7-C6-C12	112.3
C7-C6-C17	105.3
C12-C6-C17	109.3
C6-C7-C8	117.9
C7-C8-C9	114.0
C8-C9-C10	112.1

## C(=N\c1[nH]nc2ccccc12)/c1ccns1

bond	length (Å)
C1=N2	1.285
N2-C3	1.371
C3:N4	1.354
N4:N5	1.329
N5:C6	1.352
C6:C7	1.412
C7:C8	1.370
C8:C9	1.422
C9:C10	1.372
C10:C11	1.415
C1-C12	1.447
C12:C13	1.377
C13:C14	1.413
C14:N15	1.320
N15:S16	1.644
C11:C3	1.409
S16:C12	1.710
C11:C6	1.424
C1-H17	1.088
N4-H18	1.006
C7-H19	1.080
C8-H20	1.081
C9-H21	1.081
C10-H22	1.080
C13-H23	1.079
C14-H24	1.080

angle	value (degrees)
N2-C1-C12	120.1
C1-N2-C3	120.7
N2-C3-N4	116.8
N2-C3-C11	138.2
N4-C3-C11	105.0
C3-N4-N5	115.9
N4-N5-C6	103.2
N5-C6-C7	126.5
N5-C6-C11	112.2
C7-C6-C11	121.3
C6-C7-C8	117.7
C7-C8-C9	121.4
C8-C9-C10	121.7
C9-C10-C11	118.2